Relaxed molecules: computed positions (Å); atoms in the order of the SMILES, hydrogens last

{"atoms": ["C", "C", "C", "C", "C", "C", "C", "C", "O", "H", "H", "H", "H", "H", "H", "H", "H", "H", "H", "H", "H", "H", "H"],
 "positions": [[2.621, -2.329, 2.121], [2.039, -2.486, 0.718], [1.577, -1.182, 0.153], [0.322, -0.914, -0.23], [-0.1, 0.367, -0.768], [-1.35, 0.64, -1.172], [-1.8, 1.97, -1.685], [-2.679, 2.682, -0.662], [-1.974, 2.971, 0.531], [1.87, -1.942, 2.809], [2.978, -3.283, 2.507], [3.46, -1.633, 2.116], [2.803, -2.911, 0.063], [1.206, -3.19, 0.733], [2.324, -0.398, 0.065], [-0.437, -1.687, -0.146], [0.661, 1.137, -0.856], [-2.107, -0.134, -1.081], [-0.935, 2.598, -1.904], [-2.371, 1.847, -2.609], [-3.565, 2.075, -0.451], [-3.015, 3.64, -1.054], [-1.529, 2.163, 0.802]]}

Bonds of each atom but hydrogen, with their lengths:
C1: C2 1.527, H10 1.090, H11 1.089, H12 1.090
C2: C1 1.527, C3 1.494, H13 1.092, H14 1.091
C3: C2 1.494, C4 1.339, H15 1.086
C4: C3 1.339, C5 1.452, H16 1.087
C5: C4 1.452, C6 1.342, H17 1.086
C6: C5 1.342, C7 1.495, H18 1.086
C7: C6 1.495, C8 1.525, H19 1.091, H20 1.093
C8: C7 1.525, O9 1.416, H21 1.095, H22 1.088
O9: C8 1.416, H23 0.961

Double bonds: C3=C4, C5=C6

SMILES: CC/C=C/C=C/CCO


{"atoms": ["C", "P", "C", "C", "N", "C", "N", "C", "C", "C", "C", "C", "C", "C", "C", "H", "H", "H", "H", "H", "H", "H", "H", "H", "H", "H", "H", "H", "H", "H", "H", "H"],
 "positions": [[-1.453, 1.955, 3.71], [-0.237, 0.847, 2.908], [-1.136, -0.744, 3.057], [-0.542, 1.267, 1.094], [-0.043, 2.634, 0.937], [-1.981, 1.263, 0.82], [-3.122, 1.197, 0.63], [0.146, 0.214, 0.208], [0.015, 0.483, -1.292], [0.708, -0.585, -2.092], [0.032, -1.748, -2.459], [0.686, -2.759, -3.154], [2.029, -2.621, -3.492], [2.71, -1.464, -3.132], [2.053, -0.455, -2.437], [-1.411, 1.783, 4.784], [-2.469, 1.779, 3.358], [-1.175, 2.989, 3.514], [-1.225, -0.969, 4.12], [-0.574, -1.553, 2.595], [-2.136, -0.695, 2.626], [-0.178, 2.964, -0.011], [0.952, 2.642, 1.129], [-0.27, -0.772, 0.424], [1.202, 0.186, 0.488], [0.45, 1.454, -1.536], [-1.042, 0.521, -1.562], [-1.014, -1.859, -2.203], [0.148, -3.654, -3.435], [2.536, -3.405, -4.034], [3.752, -1.345, -3.395], [2.588, 0.446, -2.162]]}

Bonds of each atom but hydrogen, with their lengths:
C1: P2 1.830, H16 1.088, H17 1.090, H18 1.089
P2: C1 1.830, C3 1.833, C4 1.887
C3: P2 1.833, H19 1.090, H20 1.088, H21 1.090
C4: P2 1.887, N5 1.464, C6 1.465, C8 1.539
N5: C4 1.464, H22 1.013, H23 1.013
C6: C4 1.465, N7 1.159
N7: C6 1.159
C8: C4 1.539, C9 1.530, H24 1.092, H25 1.093
C9: C8 1.530, C10 1.504, H26 1.092, H27 1.092
C10: C9 1.504, C11 1.394, C15 1.395
C11: C10 1.394, C12 1.390, H28 1.083
C12: C11 1.390, C13 1.392, H29 1.081
C13: C12 1.392, C14 1.390, H30 1.080
C14: C13 1.390, C15 1.390, H31 1.081
C15: C10 1.395, C14 1.390, H32 1.083

Triple bond: C6#N7
Aromatic bonds: C10:C11, C10:C15, C11:C12, C12:C13, C13:C14, C14:C15

SMILES: CP(C)[C@](N)(C#N)CCc1ccccc1


{"atoms": ["N", "N", "N", "C", "C", "C", "C", "C", "C", "N", "C", "C", "H", "H", "H", "H", "H", "H", "H", "H"],
 "positions": [[-3.416, 1.777, 3.904], [-2.644, 1.34, 3.197], [-1.867, 0.942, 2.323], [-0.882, 0.028, 2.762], [0.031, -0.518, 1.945], [0.247, -0.35, 0.512], [-0.524, 0.47, -0.323], [-0.252, 0.567, -1.678], [0.801, -0.148, -2.254], [1.032, -0.092, -3.627], [1.575, -0.97, -1.433], [1.298, -1.064, -0.079], [-0.892, -0.223, 3.814], [0.718, -1.197, 2.436], [-1.343, 1.038, 0.09], [-0.866, 1.202, -2.303], [1.976, -0.309, -3.9], [0.708, 0.751, -4.069], [2.391, -1.539, -1.859], [1.91, -1.706, 0.54]]}

Bonds of each atom but hydrogen, with their lengths:
N1: N2 1.134
N2: N1 1.134, N3 1.235
N3: N2 1.235, C4 1.414
C4: N3 1.414, C5 1.341, H13 1.082
C5: C4 1.341, C6 1.459, H14 1.084
C6: C5 1.459, C7 1.401, C12 1.401
C7: C6 1.401, C8 1.385, H15 1.079
C8: C7 1.385, C9 1.397, H16 1.082
C9: C8 1.397, N10 1.393, C11 1.396
N10: C9 1.393, H17 1.006, H18 1.005
C11: C9 1.396, C12 1.385, H19 1.082
C12: C6 1.401, C11 1.385, H20 1.082

Double bonds: N1=N2, N2=N3, C4=C5
Aromatic bonds: C6:C7, C6:C12, C7:C8, C8:C9, C9:C11, C11:C12

SMILES: [N-]=[N+]=N/C=C\c1ccc(N)cc1


{"atoms": ["N", "C", "C", "O", "C", "O", "C", "C", "C", "O", "O", "H", "H", "H", "H", "H", "H", "H", "H", "H", "H", "H", "H", "H"],
 "positions": [[-2.537, -0.834, -1.593], [-1.14, -1.05, -1.949], [-0.435, 0.179, -2.497], [-0.496, 1.267, -1.579], [0.656, 1.428, -0.805], [0.87, 0.397, 0.114], [-0.083, 0.376, 1.165], [0.426, -0.592, 2.204], [1.666, -0.068, 2.878], [1.895, 1.09, 3.106], [2.5, -1.061, 3.243], [-3.088, -0.678, -2.427], [-2.608, 0.017, -1.048], [-0.604, -1.4, -1.067], [-1.089, -1.847, -2.693], [-0.931, 0.519, -3.408], [0.609, -0.052, -2.733], [0.532, 2.383, -0.29], [1.547, 1.44, -1.437], [-0.182, 1.376, 1.594], [-1.057, 0.052, 0.793], [-0.329, -0.734, 2.98], [0.631, -1.564, 1.759], [3.243, -0.639, 3.691]]}

Bonds of each atom but hydrogen, with their lengths:
N1: C2 1.458, H12 1.012, H13 1.013
C2: N1 1.458, C3 1.519, H14 1.090, H15 1.091
C3: C2 1.519, O4 1.425, H16 1.092, H17 1.095
O4: C3 1.425, C5 1.397
C5: O4 1.397, O6 1.398, H18 1.092, H19 1.092
O6: C5 1.398, C7 1.419
C7: O6 1.419, C8 1.509, H20 1.093, H21 1.092
C8: C7 1.509, C9 1.505, H22 1.092, H23 1.089
C9: C8 1.505, O10 1.202, O11 1.347
O10: C9 1.202
O11: C9 1.347, H24 0.965

Double bond: C9=O10

SMILES: NCCOCOCCC(=O)O


{"atoms": ["O", "N", "O", "C", "C", "C", "B", "O", "O", "H", "H", "H", "H", "H", "H"],
 "positions": [[-0.685, -3.196, 0.093], [-0.866, -2.538, -0.92], [-1.079, -3.004, -2.034], [-0.832, -1.085, -0.841], [-0.614, -0.472, 0.318], [-0.519, 1.005, 0.471], [0.975, 1.536, 0.561], [1.18, 2.743, 1.147], [2.042, 0.862, 0.051], [-1.019, -0.62, -1.795], [-0.459, -1.1, 1.188], [-1.055, 1.331, 1.362], [-0.987, 1.508, -0.38], [2.104, 3.005, 1.121], [1.812, 0.019, -0.343]]}

Bonds of each atom but hydrogen, with their lengths:
O1: N2 1.221
N2: O1 1.221, O3 1.226, C4 1.456
O3: N2 1.226
C4: N2 1.456, C5 1.329, H10 1.078
C5: C4 1.329, C6 1.488, H11 1.084
C6: C5 1.488, B7 1.588, H12 1.090, H13 1.094
B7: C6 1.588, O8 1.357, O9 1.361
O8: B7 1.357, H14 0.961
O9: B7 1.361, H15 0.959

Double bonds: O1=N2, C4=C5

SMILES: O=[N+]([O-])/C=C/CB(O)O


{"atoms": ["O", "C", "C", "C", "C", "C", "C", "C", "C", "S", "C", "H", "H", "H", "H", "H", "H", "H", "H", "H", "H", "H", "H"],
 "positions": [[-0.439, -2.366, 1.791], [0.273, -1.18, 2.133], [1.55, -1.153, 1.324], [1.306, -1.196, -0.189], [0.485, -0.033, -0.676], [1.081, 1.201, -0.934], [0.309, 2.28, -1.345], [-1.067, 2.148, -1.501], [-1.67, 0.919, -1.244], [-3.406, 0.656, -1.414], [-0.893, -0.164, -0.834], [-1.244, -2.395, 2.309], [0.514, -1.173, 3.2], [-0.332, -0.297, 1.912], [2.166, -2.006, 1.609], [2.099, -0.245, 1.584], [0.802, -2.129, -0.437], [2.27, -1.198, -0.699], [2.151, 1.313, -0.822], [0.776, 3.233, -1.552], [-1.66, 2.992, -1.825], [-3.715, 1.908, -1.763], [-1.358, -1.119, -0.626]]}

Bonds of each atom but hydrogen, with their lengths:
O1: C2 1.425, H12 0.958
C2: O1 1.425, C3 1.512, H13 1.094, H14 1.093
C3: C2 1.512, C4 1.533, H15 1.090, H16 1.092
C4: C3 1.533, C5 1.505, H17 1.089, H18 1.091
C5: C4 1.505, C6 1.394, C11 1.393
C6: C5 1.394, C7 1.389, H19 1.082
C7: C6 1.389, C8 1.391, H20 1.081
C8: C7 1.391, C9 1.393, H21 1.081
C9: C8 1.393, S10 1.764, C11 1.395
S10: C9 1.764, H22 1.336
C11: C5 1.393, C9 1.395, H23 1.082

Aromatic bonds: C5:C6, C5:C11, C6:C7, C7:C8, C8:C9, C9:C11

SMILES: OCCCc1cccc(S)c1


{"atoms": ["C", "C", "C", "C", "N", "C", "C", "O", "O", "C", "O", "C", "H", "H", "H", "H", "H", "H", "H", "H", "H", "H", "H"],
 "positions": [[-3.566, -0.731, 0.372], [-2.428, -1.125, 0.338], [-1.04, -1.584, 0.296], [-0.152, -0.779, 1.221], [0.258, 0.411, 1.083], [-0.12, 1.137, -0.104], [0.763, 0.802, -1.288], [1.331, -0.245, -1.461], [0.797, 1.821, -2.157], [1.547, 1.559, -3.349], [0.181, -1.506, 2.299], [1.01, -0.841, 3.253], [-4.57, -0.39, 0.404], [-0.65, -1.51, -0.718], [-0.987, -2.627, 0.599], [-1.152, 0.949, -0.422], [-0.036, 2.204, 0.087], [1.478, 2.464, -3.941], [1.12, 0.714, -3.885], [2.581, 1.337, -3.101], [1.173, -1.561, 4.046], [0.512, 0.049, 3.632], [1.951, -0.546, 2.795]]}

Bonds of each atom but hydrogen, with their lengths:
C1: C2 1.205, H13 1.061
C2: C1 1.205, C3 1.463
C3: C2 1.463, C4 1.514, H14 1.089, H15 1.087
C4: C3 1.514, N5 1.266, O11 1.342
N5: C4 1.266, C6 1.442
C6: N5 1.442, C7 1.515, H16 1.096, H17 1.087
C7: C6 1.515, O8 1.204, O9 1.340
O8: C7 1.204
O9: C7 1.340, C10 1.432
C10: O9 1.432, H18 1.084, H19 1.088, H20 1.086
O11: C4 1.342, C12 1.428
C12: O11 1.428, H21 1.083, H22 1.088, H23 1.087

Double bonds: C4=N5, C7=O8
Triple bond: C1#C2

SMILES: C#CC/C(=N\CC(=O)OC)OC


{"atoms": ["N", "C", "C", "C", "C", "O", "O", "C", "C", "F", "F", "F", "H", "H", "H", "H", "H", "H", "H", "H"],
 "positions": [[1.371, 0.815, 3.189], [0.068, 0.188, 3.342], [-0.536, -0.201, 2.033], [-0.006, 0.071, 0.839], [-0.699, -0.37, -0.382], [-1.734, -0.986, -0.445], [-0.013, 0.009, -1.487], [-0.626, -0.384, -2.702], [0.259, 0.104, -3.819], [1.48, -0.425, -3.761], [-0.284, -0.247, -4.991], [0.392, 1.43, -3.813], [2.057, 0.132, 2.895], [1.687, 1.186, 4.074], [0.073, -0.702, 3.985], [-0.603, 0.903, 3.824], [-1.471, -0.749, 2.067], [0.913, 0.626, 0.731], [-0.715, -1.466, -2.766], [-1.612, 0.063, -2.808]]}

Bonds of each atom but hydrogen, with their lengths:
N1: C2 1.454, H13 1.012, H14 1.010
C2: N1 1.454, C3 1.493, H15 1.098, H16 1.093
C3: C2 1.493, C4 1.334, H17 1.084
C4: C3 1.334, C5 1.472, H18 1.079
C5: C4 1.472, O6 1.206, O7 1.355
O6: C5 1.206
O7: C5 1.355, C8 1.416
C8: O7 1.416, C9 1.506, H19 1.088, H20 1.088
C9: C8 1.506, F10 1.332, F11 1.339, F12 1.333
F10: C9 1.332
F11: C9 1.339
F12: C9 1.333

Double bonds: C3=C4, C5=O6

SMILES: NC/C=C/C(=O)OCC(F)(F)F